## Bonds broken and formed (computed, gas phase, 298.15 K, bond dissociation enthalpies in kcal/mol, ±0.6 kcal/mol)

Cc1cccc(CCC(F)(F)F)c1 + OO -> OCc1cccc(CCC(F)(F)F)c1 + O: ΔH -59.6 kcal/mol
  broken: C-H in Cc1cccc(CCC(F)(F)F)c1 89.6, O-O in OO 50.1
  formed: C-O in OCc1cccc(CCC(F)(F)F)c1 80.7, H-O in O 118.6

C=CC(OC(=O)CS)c1ccco1 + Cl -> C=CC(Cl)(OC(=O)CS)c1ccco1 + [H][H]: ΔH 19.0 kcal/mol
  broken: C-H in C=CC(OC(=O)CS)c1ccco1 77.2, Cl-H in Cl 103.0
  formed: C-Cl in C=CC(Cl)(OC(=O)CS)c1ccco1 57.1, H-H in [H][H] 104.1

COC(=O)c1nc(C#N)cs1 + C -> CC#N + COC(=O)c1nccs1: ΔH 0.1 kcal/mol
  broken: C-C in COC(=O)c1nc(C#N)cs1 132.3, C-H in C 104.7
  formed: C-C in CC#N 122.3, C-H in COC(=O)c1nccs1 114.6